Conformers (computed, gas phase, atoms numbered as in the SMILES, hydrogens last, ±0.1 kcal/mol)

CCC(Cc1ccccc1)(OC)OC:

conformer  shape                                                                                          energy above the lowest (kcal/mol)
1          C1-C2-C3-C4 -60°; C2-C3-C4-C5 -50°; C3-C4-C5-C6 -55°; C2-C3-O11-C12 57°; C2-C3-O13-C14 -179°   0.00
2          C1-C2-C3-C4 -58°; C2-C3-C4-C5 -49°; C3-C4-C5-C6 116°; C2-C3-O11-C12 -180°; C2-C3-O13-C14 -56°  0.40
3          C1-C2-C3-C4 76°; C2-C3-C4-C5 -55°; C3-C4-C5-C6 111°; C2-C3-O11-C12 -180°; C2-C3-O13-C14 -58°   1.59
4          C1-C2-C3-C4 152°; C2-C3-C4-C5 49°; C3-C4-C5-C6 72°; C2-C3-O11-C12 178°; C2-C3-O13-C14 55°      2.58
5          C1-C2-C3-C4 -79°; C2-C3-C4-C5 55°; C3-C4-C5-C6 -111°; C2-C3-O11-C12 173°; C2-C3-O13-C14 -61°   2.80

CCC(Cc1cccs1)(OC)OC:

conformer  shape                                                                                          energy above the lowest (kcal/mol)
1          C1-C2-C3-C4 -60°; C2-C3-C4-C5 -53°; C3-C4-C5-C6 125°; C2-C3-O10-C11 56°; C2-C3-O12-C13 -178°   0.00
2          C1-C2-C3-C4 -56°; C2-C3-C4-C5 -52°; C3-C4-C5-C6 123°; C2-C3-O10-C11 -179°; C2-C3-O12-C13 -52°  0.47
3          C1-C2-C3-C4 -76°; C2-C3-C4-C5 56°; C3-C4-C5-C6 -114°; C2-C3-O10-C11 59°; C2-C3-O12-C13 179°    2.09
4          C1-C2-C3-C4 151°; C2-C3-C4-C5 -59°; C3-C4-C5-C6 132°; C2-C3-O10-C11 57°; C2-C3-O12-C13 -178°   2.94
5          C1-C2-C3-C4 64°; C2-C3-C4-C5 -178°; C3-C4-C5-C6 60°; C2-C3-O10-C11 172°; C2-C3-O12-C13 -57°    3.14

CCC(OC)(OC)B(O)O:

conformer  shape                                                                                                                          energy above the lowest (kcal/mol)
1          C1-C2-C3-O4 -57°; C2-C3-O4-C5 -57°; C2-C3-O6-C7 -174°; C2-C3-B8-O9 59°; C3-B8-O9-H22 -179°; hydrogen bond O10-H···O4 2.08 Å    0.00
2          C1-C2-C3-O4 177°; C2-C3-O4-C5 58°; C2-C3-O6-C7 176°; C2-C3-B8-O9 108°; C3-B8-O9-H22 4°; hydrogen bond O9-H···O4 2.05 Å         1.46
3          C1-C2-C3-O4 54°; C2-C3-O4-C5 59°; C2-C3-O6-C7 50°; C2-C3-B8-O9 134°; C3-B8-O9-H22 -3°; hydrogen bond O9-H···O4 2.09 Å          3.70
4          C1-C2-C3-O4 -174°; C2-C3-O4-C5 -143°; C2-C3-O6-C7 -163°; C2-C3-B8-O9 74°; C3-B8-O9-H22 -174°; hydrogen bond O10-H···O6 2.20 Å  5.66

CCC(OC)(OC)c1ccncc1:

conformer  shape                                                                    energy above the lowest (kcal/mol)
1          C1-C2-C3-O4 -56°; C2-C3-O4-C5 -57°; C2-C3-O6-C7 179°; C2-C3-C8-C9 -111°  0.00
2          C1-C2-C3-O4 177°; C2-C3-O4-C5 56°; C2-C3-O6-C7 -173°; C2-C3-C8-C9 -88°   1.40
3          C1-C2-C3-O4 -32°; C2-C3-O4-C5 178°; C2-C3-O6-C7 -57°; C2-C3-C8-C9 76°    3.61